# Computed conformers (isolated molecules, atoms numbered as in the SMILES, hydrogens last, ±0.1 kcal/mol)

## CCO[C@@]1(F)CC[C@@H]2CCCN[C@@H]2C1

conformer	shape	ΔE (kcal/mol)
1	C1-C2-O3-C4 -113°; C2-O3-C4-F5 56°; O3 on C4 equatorial; F5 on C4 axial; C9 on C8 equatorial; N12 on C13 axial; C7 on C8 axial; C14 on C13 equatorial	0.00
2	C1-C2-O3-C4 -108°; C2-O3-C4-F5 -62°; O3 on C4 equatorial; F5 on C4 axial; C9 on C8 equatorial; N12 on C13 axial; C7 on C8 axial; C14 on C13 equatorial	0.19
3	C1-C2-O3-C4 -166°; C2-O3-C4-F5 64°; O3 on C4 equatorial; F5 on C4 axial; C9 on C8 equatorial; N12 on C13 axial; C7 on C8 axial; C14 on C13 equatorial	0.29
4	C1-C2-O3-C4 111°; C2-O3-C4-F5 -53°; O3 on C4 equatorial; F5 on C4 axial; C9 on C8 equatorial; N12 on C13 axial; C7 on C8 axial; C14 on C13 equatorial	1.44
5	C1-C2-O3-C4 170°; C2-O3-C4-F5 169°; O3 on C4 equatorial; F5 on C4 axial; C9 on C8 equatorial; N12 on C13 axial; C7 on C8 axial; C14 on C13 equatorial	3.26

## CCO[C@@]1(F)CC[C@@H]2CCCN[C@H]2C1

conformer	shape	ΔE (kcal/mol)
1	C1-C2-O3-C4 -166°; C2-O3-C4-F5 66°; O3 on C4 equatorial; F5 on C4 axial; C9 on C8 equatorial; N12 on C13 equatorial; C7 on C8 equatorial; C14 on C13 equatorial	0.00
2	C1-C2-O3-C4 167°; C2-O3-C4-F5 -67°; O3 on C4 equatorial; F5 on C4 axial; C9 on C8 equatorial; N12 on C13 equatorial; C7 on C8 equatorial; C14 on C13 equatorial	0.04
3	C1-C2-O3-C4 166°; C2-O3-C4-F5 -65°; O3 on C4 equatorial; F5 on C4 axial; C9 on C8 equatorial; N12 on C13 equatorial; C7 on C8 equatorial; C14 on C13 equatorial	0.93
4	C1-C2-O3-C4 108°; C2-O3-C4-F5 -54°; O3 on C4 equatorial; F5 on C4 axial; C9 on C8 equatorial; N12 on C13 equatorial; C7 on C8 equatorial; C14 on C13 equatorial	1.48
5	C1-C2-O3-C4 -108°; C2-O3-C4-F5 -62°; O3 on C4 equatorial; F5 on C4 axial; C9 on C8 equatorial; N12 on C13 equatorial; C7 on C8 equatorial; C14 on C13 equatorial	2.14

## CCO[C@@]1(F)CC[C@H]2CCCN[C@@H]2C1

conformer	shape	ΔE (kcal/mol)
1	C1-C2-O3-C4 166°; C2-O3-C4-F5 -66°; O3 on C4 axial; F5 on C4 equatorial; C9 on C8 equatorial; N12 on C13 equatorial; C7 on C8 equatorial; C14 on C13 equatorial	0.00
2	C1-C2-O3-C4 -166°; C2-O3-C4-F5 67°; O3 on C4 axial; F5 on C4 equatorial; C9 on C8 equatorial; N12 on C13 equatorial; C7 on C8 equatorial; C14 on C13 equatorial	0.03

## CCO[C@@]1(F)CC[C@H]2CCCN[C@H]2C1

conformer	shape	ΔE (kcal/mol)
1	C1-C2-O3-C4 -170°; C2-O3-C4-F5 67°	0.00
2	C1-C2-O3-C4 -167°; C2-O3-C4-F5 66°	0.05
3	C1-C2-O3-C4 176°; C2-O3-C4-F5 -63°	0.12
4	C1-C2-O3-C4 -172°; C2-O3-C4-F5 68°	1.17
5	C1-C2-O3-C4 101°; C2-O3-C4-F5 -60°	1.50